Reaction enthalpies from bond strengths, computed (gas phase, 298.15 K, bond dissociation enthalpies in kJ/mol, ±2 kJ/mol)

CCC(Br)CC#N + bromine (BrBr) -> CCC(Br)Br + N#CCBr: ΔH 14.5 kJ/mol
  broken: C-C in CCC(Br)CC#N 342.0, Br-Br in bromine (BrBr) 192.5
  formed: C-Br in CCC(Br)Br 277.3, C-Br in N#CCBr 242.7

CCC(Br)CC1CO1 + hydrogen sulfide (S) -> mercaptooxirane (SC1CO1) + CCC(C)Br: ΔH 27.5 kJ/mol
  broken: C-C in CCC(Br)CC1CO1 395.1, S-H in hydrogen sulfide (S) 380.5
  formed: C-S in mercaptooxirane (SC1CO1) 330.7, C-H in CCC(C)Br 417.4

CCCC(Br)N(C)C + ammonia (N) -> NBr + CCCCN(C)C: ΔH 143.2 kJ/mol
  broken: Br-C in CCCC(Br)N(C)C 297.5, N-H in ammonia (N) 448.6
  formed: Br-N in NBr 217.8, C-H in CCCCN(C)C 385.1

CCCC([SiH3])Br + hydrogen sulfide (S) -> [SiH3]C(Br)CS + ethane (CC): ΔH 17.6 kJ/mol
  broken: C-C in CCCC([SiH3])Br 359.9, S-H in hydrogen sulfide (S) 380.5
  formed: C-S in [SiH3]C(Br)CS 300.0, C-H in ethane (CC) 422.8